# Conformers (calculated, isolated molecules, atoms numbered as in the SMILES, hydrogens last, machine-learned potential, ±0.1 kcal/mol)

## CC(=O)N/C=C/C=C/C=C\c1ccc(Cl)cc1

{"conformer": "1", "shape": "C1-C2-N4-C5 -178°; C2-N4-C5-C6 180°; C5-C6-C7-C8 -180°; C7-C8-C9-C10 177°; C9-C10-C11-C12 -41°", "relative_energy_kcal_per_mol": 0.00}
{"conformer": "2", "shape": "C1-C2-N4-C5 178°; C2-N4-C5-C6 -179°; C5-C6-C7-C8 -180°; C7-C8-C9-C10 177°; C9-C10-C11-C12 142°", "relative_energy_kcal_per_mol": 0.02}
{"conformer": "3", "shape": "C1-C2-N4-C5 0°; C2-N4-C5-C6 -178°; C5-C6-C7-C8 -179°; C7-C8-C9-C10 177°; C9-C10-C11-C12 141°", "relative_energy_kcal_per_mol": 1.41}
{"conformer": "4", "shape": "C1-C2-N4-C5 177°; C2-N4-C5-C6 2°; C5-C6-C7-C8 -180°; C7-C8-C9-C10 177°; C9-C10-C11-C12 -39°", "relative_energy_kcal_per_mol": 1.91}
{"conformer": "5", "shape": "C1-C2-N4-C5 -177°; C2-N4-C5-C6 176°; C5-C6-C7-C8 -27°; C7-C8-C9-C10 -175°; C9-C10-C11-C12 -143°", "relative_energy_kcal_per_mol": 3.06}

## CC(=O)N/C=C/C=C\C=C/c1ccc(Cl)cc1

{"conformer": "1", "shape": "C1-C2-N4-C5 -177°; C2-N4-C5-C6 180°; C5-C6-C7-C8 179°; C7-C8-C9-C10 175°; C9-C10-C11-C12 -38°", "relative_energy_kcal_per_mol": 0.00}
{"conformer": "2", "shape": "C1-C2-N4-C5 178°; C2-N4-C5-C6 0°; C5-C6-C7-C8 -178°; C7-C8-C9-C10 -175°; C9-C10-C11-C12 -143°", "relative_energy_kcal_per_mol": 1.49}
{"conformer": "3", "shape": "C1-C2-N4-C5 -176°; C2-N4-C5-C6 178°; C5-C6-C7-C8 169°; C7-C8-C9-C10 -44°; C9-C10-C11-C12 149°", "relative_energy_kcal_per_mol": 1.61}
{"conformer": "4", "shape": "C1-C2-N4-C5 0°; C2-N4-C5-C6 179°; C5-C6-C7-C8 -174°; C7-C8-C9-C10 47°; C9-C10-C11-C12 -150°", "relative_energy_kcal_per_mol": 3.34}
{"conformer": "5", "shape": "C1-C2-N4-C5 1°; C2-N4-C5-C6 180°; C5-C6-C7-C8 172°; C7-C8-C9-C10 -47°; C9-C10-C11-C12 144°", "relative_energy_kcal_per_mol": 3.35}